Bonds broken and formed (calculated, gas phase, 298.15 K, bond dissociation enthalpies in kJ/mol, ±2 kJ/mol):

C=Cc1c(C)cccc1SC + Br → CBr + C=Cc1c(C)cccc1S; broken C-S in C=Cc1c(C)cccc1SC 279.8, Br-H in Br 364.7; formed C-Br in CBr 293.5, S-H in C=Cc1c(C)cccc1S 338.0; ΔH 644.5 - 631.5 = 13.0 kJ/mol